Conformers (computed, gas phase, atoms numbered as in the SMILES, hydrogens last, from a machine-learned potential, ±0.004 eV)

CP(C)[C@@]12CC[C@@H](C(=O)N[C@H]3CCCCSC3)C[C@@H]1O2

conformer,shape,energy above the lowest (eV)
1,C1-P2-C4-C5 69°; C6-C7-C8-O9 61°; C7-C8-N10-C11 178°; C8-N10-C11-C12 157°,0.000
2,C1-P2-C4-C5 -54°; C6-C7-C8-O9 74°; C7-C8-N10-C11 179°; C8-N10-C11-C12 83°,0.027
3,C1-P2-C4-C5 70°; C6-C7-C8-O9 67°; C7-C8-N10-C11 176°; C8-N10-C11-C12 123°,0.092
4,C1-P2-C4-C5 -55°; C6-C7-C8-O9 69°; C7-C8-N10-C11 -180°; C8-N10-C11-C12 78°,0.129
5,C1-P2-C4-C5 179°; C6-C7-C8-O9 61°; C7-C8-N10-C11 -176°; C8-N10-C11-C12 76°,0.139

CP(C)[C@@]12CC[C@H](C(=O)N[C@@H]3CCCCSC3)C[C@@H]1O2

conformer,shape,energy above the lowest (eV)
1,C1-P2-C4-C5 -179°; C6-C7-C8-O9 -85°; C7-C8-N10-C11 -179°; C8-N10-C11-C12 -82°,0.000
2,C1-P2-C4-C5 -178°; C6-C7-C8-O9 163°; C7-C8-N10-C11 -180°; C8-N10-C11-C12 -80°,0.006
3,C1-P2-C4-C5 -177°; C6-C7-C8-O9 74°; C7-C8-N10-C11 173°; C8-N10-C11-C12 -86°; hydrogen bond N10-H···O20 1.96 Å,0.073
4,C1-P2-C4-C5 79°; C6-C7-C8-O9 118°; C7-C8-N10-C11 -175°; C8-N10-C11-C12 67°; hydrogen bond N10-H···O20 2.00 Å,0.110

COc1ccc(-c2ccccc2)nn1

conformer,shape,energy above the lowest (eV)
1,C1-O2-C3-C4 180°; C5-C6-C7-C8 -151°,0.000
2,C1-O2-C3-C4 -2°; C5-C6-C7-C8 30°,0.225